Conformers (calculated, isolated molecules, atoms numbered as in the SMILES, hydrogens last, ±0.1 kcal/mol)

C[C@@H](c1ccnnn1)[C@@H]1CC[C@H]2O[C@@](CCO)(OCN)C[C@@H]2N1

conformer,shape,energy above the lowest (kcal/mol)
1,C1-C2-C3-C4 19°; C1-C2-C9-C10 61°; O13-C14-C15-C16 64°; C14-C15-C16-O17 78°; C15-C16-O17-H40 -50°; C2 on C9 equatorial; O13 on C12 equatorial; C21 on C22 equatorial; hydrogen bond O17-H···O18 2.01 Å,0.00
2,C1-C2-C3-C4 8°; C1-C2-C9-C10 -76°; O13-C14-C15-C16 57°; C14-C15-C16-O17 -71°; C15-C16-O17-H40 49°; C2 on C9 equatorial; O13 on C12 equatorial; C21 on C22 equatorial; hydrogen bond O17-H···O13 2.00 Å; hydrogen bond N23-H···N8 2.20 Å,2.04
3,C1-C2-C3-C4 -117°; C1-C2-C9-C10 178°; O13-C14-C15-C16 166°; C14-C15-C16-O17 58°; C15-C16-O17-H40 -80°; C2 on C9 equatorial; O13 on C12 equatorial; C21 on C22 equatorial,3.07
4,C1-C2-C3-C4 -152°; C1-C2-C9-C10 -72°; O13-C14-C15-C16 179°; C14-C15-C16-O17 -72°; C15-C16-O17-H40 40°; C2 on C9 equatorial; O13 on C12 equatorial; C21 on C22 equatorial; hydrogen bond O17-H···O18 1.97 Å,3.08
5,C1-C2-C3-C4 9°; C1-C2-C9-C10 -77°; O13-C14-C15-C16 57°; C14-C15-C16-O17 -72°; C15-C16-O17-H40 48°; C2 on C9 equatorial; O13 on C12 equatorial; C21 on C22 equatorial; hydrogen bond O17-H···O13 1.97 Å; hydrogen bond N23-H···N8 2.23 Å,3.78

C[C@@H](c1ccnnn1)[C@@H]1CC[C@H]2O[C@](CCO)(OCN)C[C@H]2N1

conformer,shape,energy above the lowest (kcal/mol)
1,C1-C2-C3-C4 86°; C1-C2-C9-C10 -176°; O13-C14-C15-C16 56°; C14-C15-C16-O17 -67°; C15-C16-O17-H40 36°; hydrogen bond O17-H···O13 1.92 Å,0.00
2,C1-C2-C3-C4 -118°; C1-C2-C9-C10 178°; O13-C14-C15-C16 50°; C14-C15-C16-O17 -74°; C15-C16-O17-H40 53°; C2 on C9 axial; O13 on C12 axial; C21 on C22 equatorial; hydrogen bond O17-H···O13 1.99 Å,1.59
3,C1-C2-C3-C4 51°; C1-C2-C9-C10 178°; O13-C14-C15-C16 -170°; C14-C15-C16-O17 -72°; C15-C16-O17-H40 177°; C2 on C9 axial; O13 on C12 axial; C21 on C22 equatorial,1.89
4,C1-C2-C3-C4 -149°; C1-C2-C9-C10 -73°; O13-C14-C15-C16 -177°; C14-C15-C16-O17 73°; C15-C16-O17-H40 -41°; C2 on C9 equatorial; O13 on C12 equatorial; C21 on C22 axial; hydrogen bond O17-H···O18 1.95 Å,2.63
5,C1-C2-C3-C4 -114°; C1-C2-C9-C10 179°; O13-C14-C15-C16 48°; C14-C15-C16-O17 -74°; C15-C16-O17-H40 49°; C2 on C9 equatorial; O13 on C12 equatorial; C21 on C22 axial; hydrogen bond O17-H···O13 1.98 Å,2.70